Computed geometry (isolated molecules, Å, at the energy minimum)

31
C12H9F3N4O3
C -1.8506 0.4527 -1.8196
F -0.6177 -2.7133 -3.1871
H 0.7844 -2.5854 -1.0982
O -1.7075 -1.9222 -1.4116
N 2.0291 -0.0434 3.1346
H 2.0333 -1.4895 -0.4563
N 0.6711 3.1173 -1.3145
H -0.3460 4.5480 -0.3338
C 0.9912 -0.7897 5.2079
H -2.8693 0.3228 -2.1522
N -0.1786 4.2435 -1.2856
F -2.5822 -1.9033 -3.4666
C -1.8065 -2.5506 -2.5970
H 0.2715 4.9910 -1.7919
C -1.1133 -0.6504 -1.4314
H 0.6036 -0.7883 7.4409
N 1.8937 -0.4373 1.7984
H -1.8436 2.5884 -2.0703
F -2.3297 -3.7424 -2.3791
C 1.0177 -1.3901 1.8145
C 0.0328 1.8743 -1.3295
H 1.7618 0.8603 -0.5421
O 0.5356 -2.1153 0.8366
C 0.7825 -0.7916 6.3941
C 1.2265 -0.7919 3.8145
C 0.7556 0.7492 -0.9247
C 0.9686 -1.7084 -0.4898
C 0.1946 -0.5201 -0.9699
C -1.2791 1.7190 -1.7743
O 0.5392 -1.6831 3.0351
H 1.4317 3.1497 -0.6512
SMILES: C#Cc1nnc(OCc2cc(NN)ccc2OC(F)(F)F)o1

34
C11H11N7O4S
O 0.4802 0.1084 1.3376
H -0.6579 -1.3089 3.2414
H 1.8540 -2.2175 0.6271
N -0.6749 -2.4071 -3.9727
N 0.1513 -0.5718 -4.8319
H 2.2976 -0.6309 3.9983
N -2.1067 2.9365 -1.6789
H -0.3076 -1.8797 -1.9976
C 2.2655 -1.5655 1.3917
C -4.3797 3.7243 0.7846
C 1.7613 -0.0087 3.2841
H 0.9727 0.5270 3.8091
N -1.0861 2.3746 -2.3015
C -3.4730 3.1642 0.2238
C -0.7727 0.9389 -0.4260
C -2.3942 2.5034 -0.4395
O 1.4808 1.7714 -3.4715
C -0.4158 1.4043 -1.6970
N -1.7727 1.5137 0.2197
H 2.8711 -2.1643 2.0711
C 0.2860 -0.5224 -3.5270
H 0.6424 -2.4713 3.5145
H -0.2534 -2.5014 1.9914
H 2.4556 0.7133 2.8590
O -0.3003 -1.3748 -0.1858
C -0.1452 -0.2558 0.2534
O 1.8244 0.1695 -1.5855
S 1.0033 0.7797 -2.5844
N -0.2136 -1.6411 -2.9826
H 2.9056 -0.8239 0.9172
C 0.1542 -1.8536 2.7617
C 1.1747 -0.8847 2.1959
H -5.1815 4.2193 1.2757
N -0.4453 -1.7650 -5.0756
SMILES: C#Cc1nnc(S(=O)(=O)c2nnn[nH]2)c(C(=O)OC(C)(C)C)n1

16
C6H5N3OS
H 3.0355 -1.8955 -2.5866
S -1.7060 0.9613 3.2426
C -0.6717 0.3367 1.9842
C 1.7316 -1.1138 -0.9037
N -1.0326 0.6495 0.7297
C 2.4168 -1.5225 -1.8078
O -1.7692 1.2924 -1.7341
H -2.0775 1.4491 -0.8333
N 0.3854 -0.3916 2.3423
C -0.2541 0.1814 -0.2224
N 1.1717 -0.8651 1.3821
C -0.6150 0.5074 -1.6421
H 0.2353 1.0210 -2.1015
H -0.7467 -0.4328 -2.1862
C 0.8744 -0.5949 0.1121
H -0.9780 0.4177 4.2247
SMILES: C#Cc1nnc(S)nc1CO

32
C15H10N6O
C -2.4617 -4.3980 2.9362
N -0.8225 -3.2434 4.2615
H -2.8642 -3.5630 0.9821
H -1.8043 -4.9215 4.9180
H 0.0302 -1.5784 3.4390
C -0.3887 0.6525 -1.0237
C 0.1871 3.1200 -3.5258
C -1.3670 -2.4703 2.0484
C 0.1943 1.6586 -1.8162
C -0.6686 -2.3854 3.2515
H 0.6702 -1.0201 1.5995
H 3.5603 3.0899 0.1553
N -0.4719 2.1892 -2.8696
C 1.4863 2.1200 -1.5124
H 4.2412 1.8591 -0.8822
C -0.4462 3.7319 -4.6562
H 3.9069 1.4764 0.8240
N -0.0355 -0.7972 0.9174
C 2.1848 1.5564 -0.4003
H -3.1648 -5.2142 2.8615
N 1.6290 0.6228 0.3295
C -1.7009 -4.2327 4.0899
C -1.2126 -1.5027 0.9207
H -1.3741 0.2760 -1.2360
C -0.9704 4.2505 -5.6087
N 1.4491 3.5953 -3.2546
N 2.0867 3.0860 -2.2453
O -2.0735 -1.3721 0.0732
C 3.5604 2.0207 -0.0484
H -1.4334 4.7063 -6.4486
C 0.3702 0.1843 0.0215
C -2.2966 -3.4968 1.8989
SMILES: C#Cc1nnc2c(C)nc(NC(=O)c3cccnc3)cc2n1

21
C8H6BN3O3
C -2.5448 1.7802 1.7369
H 1.3608 1.4286 -0.8322
C -0.6866 -2.0287 -1.3453
H 3.1774 0.9772 0.6370
O 2.7323 0.9759 1.4830
O 0.7012 1.1102 2.5547
C 0.1624 -0.9537 -1.1063
H 1.9442 -2.7926 -2.9213
H -0.2468 1.2217 2.4453
B 1.3845 1.1235 1.3868
O 1.3373 -1.1865 -1.7518
N -0.0247 -2.9511 -2.1575
H -2.9611 2.5216 2.3741
C -1.5333 -0.0725 0.1500
C -2.1104 0.9245 1.0046
C 1.1203 -2.4066 -2.3471
C 0.6427 1.2926 -0.0232
N -2.3322 -1.1314 -0.1054
C -0.2212 0.1142 -0.3354
N -1.9182 -2.1328 -0.8663
H 0.0162 2.1858 0.0195
SMILES: C#Cc1nnc2ncoc2c1CB(O)O

30
C12H13N3OSi
H -2.6215 3.3067 0.2576
H -1.1212 3.9519 -0.4014
H 2.4613 -2.6456 -0.9588
H 0.7286 2.1593 -2.0792
C -0.3891 1.0909 0.7896
H -2.3856 -0.7042 -1.1537
H -2.4664 3.5746 -1.4812
C -1.9340 3.2500 -0.5859
Si -1.2925 1.5219 -0.8164
H -0.5807 1.6849 -3.1611
N 1.5433 -0.1566 3.4892
H 1.1250 -2.7003 -2.2356
H -3.4022 0.3889 -0.2181
C 0.6494 -1.6646 -0.4749
C 2.3740 -3.0435 1.5859
C 1.7612 -1.7709 1.7973
N 0.1786 1.6826 2.9136
H -0.3358 -1.4024 -0.8405
C -0.0773 1.4395 -2.2243
H 3.3703 -5.0663 1.3396
C 1.4600 -2.3794 -1.2600
C 2.9041 -4.1193 1.4555
O -0.5181 2.0165 1.7742
C 0.9708 -1.1431 0.8546
N 2.0312 -1.2661 3.0779
H 0.3697 0.4518 -2.3299
C 0.7391 0.5258 2.6093
H -3.2566 0.5929 -1.9635
C -2.7076 0.3322 -1.0568
C 0.4219 0.0919 1.2971
SMILES: C#Cc1nnc2noc([Si](C)(C)C)c2c1C=C